Conformers, calculated (isolated molecules, atoms numbered as in the SMILES, hydrogens last, machine-learned potential, ±0.4 kJ/mol):

O=C(O[C@H]1CCC[C@H]2CCCCCC[C@H]21)[C@@H]1CN1:

conformer	shape	ΔE (kJ/mol)
1	O1-C2-O3-C4 -1°; C2-O3-C4-C5 82°; O1-C2-C16-C17 46°; O3 on C4 equatorial; C9 on C8 equatorial; C14 on C15 axial	0.00
2	O1-C2-O3-C4 -3°; C2-O3-C4-C5 159°; O1-C2-C16-C17 -139°; O3 on C4 equatorial; C9 on C8 equatorial; C14 on C15 axial	2.95
3	O1-C2-O3-C4 -3°; C2-O3-C4-C5 157°; O1-C2-C16-C17 47°; O3 on C4 equatorial; C9 on C8 equatorial; C14 on C15 axial	9.42
4	O1-C2-O3-C4 0°; C2-O3-C4-C5 85°; O1-C2-C16-C17 45°; O3 on C4 axial; C9 on C8 axial; C14 on C15 equatorial	9.69

O=C(O[C@H]1CCC[C@H]2CCCCCC[C@@H]21)[C@H]1CN1:

conformer	shape	ΔE (kJ/mol)
1	O1-C2-O3-C4 2°; C2-O3-C4-C5 87°; O1-C2-C16-C17 -43°; O3 on C4 equatorial; C9 on C8 equatorial; C14 on C15 equatorial	0.00
2	O1-C2-O3-C4 1°; C2-O3-C4-C5 85°; O1-C2-C16-C17 -45°; O3 on C4 equatorial; C9 on C8 equatorial; C14 on C15 equatorial	4.08
3	O1-C2-O3-C4 -1°; C2-O3-C4-C5 156°; O1-C2-C16-C17 -46°	12.31
4	O1-C2-O3-C4 2°; C2-O3-C4-C5 -67°; O1-C2-C16-C17 -47°; O3 on C4 equatorial; C9 on C8 equatorial; C14 on C15 equatorial	12.88